Calculated bond lengths and angles (gas phase, atoms numbered as in the SMILES, hydrogens last)

OC/C=N/COc1ccccc1:

| bond | length (Å) |
| --- | --- |
| O1-C2 | 1.400 |
| C2-C3 | 1.496 |
| C3=N4 | 1.266 |
| N4-C5 | 1.442 |
| C5-O6 | 1.412 |
| O6-C7 | 1.370 |
| C7:C8 | 1.392 |
| C8:C9 | 1.394 |
| C9:C10 | 1.387 |
| C10:C11 | 1.393 |
| C11:C12 | 1.386 |
| C12:C7 | 1.394 |

| angle | value (degrees) |
| --- | --- |
| O1-C2-C3 | 112.5 |
| C2-C3-N4 | 119.1 |
| C3-N4-C5 | 119.9 |
| N4-C5-O6 | 116.4 |
| C5-O6-C7 | 117.7 |
| O6-C7-C8 | 124.2 |
| O6-C7-C12 | 115.5 |
| C8-C7-C12 | 120.3 |
| C7-C8-C9 | 119.2 |
| C8-C9-C10 | 120.9 |
| C9-C10-C11 | 119.3 |
| C10-C11-C12 | 120.5 |
| C11-C12-C7 | 119.8 |

OC/C=N\COc1ccccc1:

| bond | length (Å) |
| --- | --- |
| O1-C2 | 1.409 |
| C2-C3 | 1.517 |
| C3=N4 | 1.271 |
| N4-C5 | 1.439 |
| C5-O6 | 1.426 |
| O6-C7 | 1.372 |
| C7:C8 | 1.391 |
| C8:C9 | 1.394 |
| C9:C10 | 1.387 |
| C10:C11 | 1.393 |
| C11:C12 | 1.386 |
| C12:C7 | 1.393 |

| angle | value (degrees) |
| --- | --- |
| O1-C2-C3 | 114.7 |
| C2-C3-N4 | 130.6 |
| C3-N4-C5 | 123.6 |
| N4-C5-O6 | 117.9 |
| C5-O6-C7 | 117.3 |
| O6-C7-C8 | 123.8 |
| O6-C7-C12 | 115.6 |
| C8-C7-C12 | 120.5 |
| C7-C8-C9 | 119.0 |
| C8-C9-C10 | 121.0 |
| C9-C10-C11 | 119.3 |
| C10-C11-C12 | 120.4 |
| C11-C12-C7 | 119.7 |

C(/CSC1CC1)=N/c1nccnn1:

| bond | length (Å) |
| --- | --- |
| C1-C2 | 1.496 |
| C2-S3 | 1.813 |
| S3-C4 | 1.772 |
| C4-C5 | 1.504 |
| C5-C6 | 1.501 |
| C1=N7 | 1.271 |
| N7-C8 | 1.393 |
| C8:N9 | 1.341 |
| N9:C10 | 1.323 |
| C10:C11 | 1.391 |
| C11:N12 | 1.328 |
| N12:N13 | 1.327 |
| C6-C4 | 1.503 |
| N13:C8 | 1.338 |

| angle | value (degrees) |
| --- | --- |
| C2-C1-N7 | 127.7 |
| C1-C2-S3 | 109.2 |
| C2-S3-C4 | 99.1 |
| S3-C4-C5 | 119.0 |
| S3-C4-C6 | 116.5 |
| C5-C4-C6 | 59.9 |
| C4-C5-C6 | 60.0 |
| C5-C6-C4 | 60.1 |
| C1-N7-C8 | 120.8 |
| N7-C8-N9 | 117.9 |
| N7-C8-N13 | 115.5 |
| N9-C8-N13 | 126.6 |
| C8-N9-C10 | 114.4 |
| N9-C10-C11 | 121.1 |

C(/CSC1CC1)=N\c1nccnn1:

| bond | length (Å) |
| --- | --- |
| C1-C2 | 1.486 |
| C2-S3 | 1.815 |
| S3-C4 | 1.770 |
| C4-C5 | 1.506 |
| C5-C6 | 1.498 |
| C1=N7 | 1.274 |
| N7-C8 | 1.397 |
| C8:N9 | 1.342 |
| N9:C10 | 1.319 |
| C10:C11 | 1.395 |
| C11:N12 | 1.325 |
| N12:N13 | 1.331 |
| C6-C4 | 1.505 |
| N13:C8 | 1.337 |

| angle | value (degrees) |
| --- | --- |
| C2-C1-N7 | 120.8 |
| C1-C2-S3 | 109.9 |
| C2-S3-C4 | 100.6 |
| S3-C4-C5 | 116.3 |
| S3-C4-C6 | 120.9 |
| C5-C4-C6 | 59.7 |
| C4-C5-C6 | 60.1 |
| C5-C6-C4 | 60.2 |
| C1-N7-C8 | 117.0 |
| N7-C8-N9 | 116.0 |
| N7-C8-N13 | 117.5 |
| N9-C8-N13 | 126.4 |
| C8-N9-C10 | 114.4 |
| N9-C10-C11 | 121.2 |

CO[C@]1(B(O)O)[C@H](C(=O)NCO)COC[C@H]1F:

| bond | length (Å) |
| --- | --- |
| C1-O2 | 1.420 |
| O2-C3 | 1.445 |
| C3-B4 | 1.617 |
| B4-O5 | 1.353 |
| B4-O6 | 1.360 |
| C3-C7 | 1.545 |
| C7-C8 | 1.531 |
| C8=O9 | 1.225 |
| C8-N10 | 1.352 |
| N10-C11 | 1.446 |
| C11-O12 | 1.403 |
| C7-C13 | 1.530 |
| C13-O14 | 1.418 |
| O14-C15 | 1.406 |
| C15-C16 | 1.518 |
| C16-F17 | 1.401 |
| C16-C3 | 1.521 |

| angle | value (degrees) |
| --- | --- |
| C1-O2-C3 | 114.6 |
| O2-C3-B4 | 107.0 |
| O2-C3-C7 | 113.5 |
| O2-C3-C16 | 104.6 |
| B4-C3-C7 | 111.4 |
| B4-C3-C16 | 112.1 |
| C7-C3-C16 | 108.0 |
| C3-B4-O5 | 122.2 |
| C3-B4-O6 | 118.6 |
| O5-B4-O6 | 119.1 |
| C3-C7-C8 | 118.8 |
| C3-C7-C13 | 109.1 |
| C8-C7-C13 | 107.8 |
| C7-C8-O9 | 119.4 |

CO[C@]1(B(O)O)[C@H](F)COC[C@@H]1C(=O)NCO:

| bond | length (Å) |
| --- | --- |
| C1-O2 | 1.422 |
| O2-C3 | 1.435 |
| C3-B4 | 1.636 |
| B4-O5 | 1.344 |
| B4-O6 | 1.359 |
| C3-C7 | 1.535 |
| C7-F8 | 1.397 |
| C7-C9 | 1.513 |
| C9-O10 | 1.414 |
| O10-C11 | 1.411 |
| C11-C12 | 1.531 |
| C12-C13 | 1.519 |
| C13=O14 | 1.225 |
| C13-N15 | 1.357 |
| N15-C16 | 1.443 |
| C16-O17 | 1.409 |
| C12-C3 | 1.555 |

| angle | value (degrees) |
| --- | --- |
| C1-O2-C3 | 115.5 |
| O2-C3-B4 | 114.4 |
| O2-C3-C7 | 106.0 |
| O2-C3-C12 | 107.8 |
| B4-C3-C7 | 107.9 |
| B4-C3-C12 | 114.4 |
| C7-C3-C12 | 105.7 |
| C3-B4-O5 | 124.1 |
| C3-B4-O6 | 119.3 |
| O5-B4-O6 | 116.6 |
| C3-C7-F8 | 109.7 |
| C3-C7-C9 | 113.3 |
| F8-C7-C9 | 107.3 |
| C7-C9-O10 | 108.9 |